Distorted molecules: computed positions (Å), relaxed positions (Å), forces (eV/Å, ±0.009) and work on the way back, half of force times distance (eV); atoms in the order of the SMILES, hydrogens last

# N#C[C@H](CCCl)C(F)F

atom x y z x0 y0 z0 Fx Fy Fz work
N1 2.078 -1.841 0.423 2.056 -1.833 0.361 5.060 -5.883 3.123 -0.176
C2 1.400 -1.084 0.009 1.367 -0.994 -0.032 -6.342 7.850 -4.049 0.541
C3 0.443 0.040 -0.500 0.436 0.045 -0.481 -0.107 -0.952 0.545 0.003
C4 -0.809 0.077 0.463 -0.783 0.109 0.444 1.202 3.186 -0.640 0.073
C5 -0.298 0.386 1.935 -0.421 0.407 1.883 -5.120 1.142 -1.451 0.365
Cl6 0.308 2.032 2.040 0.334 2.019 2.036 0.643 -0.048 0.081 0.009
C7 -0.009 -0.258 -2.013 0.024 -0.234 -1.916 3.794 2.994 4.612 0.322
F8 -0.831 0.740 -2.278 -0.817 0.746 -2.327 -0.599 0.191 -1.460 0.032
F9 1.160 -0.202 -2.696 1.108 -0.203 -2.721 -0.758 0.069 -1.024 0.032
H10 0.929 1.064 -0.434 0.956 1.004 -0.475 -0.248 -1.468 -0.315 0.047
H11 -1.531 0.937 0.041 -1.460 0.873 0.067 1.613 -1.896 1.246 0.134
H12 -1.315 -0.845 0.423 -1.305 -0.851 0.419 -0.673 -1.170 0.162 0.000
H13 0.286 -0.390 2.285 0.290 -0.313 2.281 1.789 -1.047 0.765 -0.038
H14 -1.265 0.418 2.545 -1.308 0.418 2.508 1.443 -0.223 -0.528 -0.021
H15 -0.396 -1.193 -2.003 -0.476 -1.193 -2.047 -1.698 -2.745 -1.067 0.091

Sum of the work: 1.414 eV. Energy above the relaxed shape: 1.465 eV

# CC(=O)[C@H]1CCC=C[C@H]1CC(=O)O

atom x y z x0 y0 z0 Fx Fy Fz work
C1 -0.124 -0.693 -2.942 -0.112 -0.696 -2.923 3.241 -0.082 1.917 0.038
C2 -0.005 -1.443 -1.607 -0.039 -1.393 -1.586 -3.959 6.521 0.660 0.237
O3 0.530 -2.435 -1.464 0.574 -2.429 -1.446 3.677 -6.471 0.266 0.064
C4 -0.691 -0.783 -0.371 -0.752 -0.724 -0.426 -1.262 2.410 -1.342 0.146
C5 -0.852 -1.558 0.854 -0.826 -1.613 0.807 0.887 -3.071 0.516 0.084
C6 -1.733 -0.955 1.895 -1.731 -0.977 1.855 -1.167 1.037 -0.273 -0.007
C7 -1.477 0.553 1.993 -1.458 0.490 2.016 -1.111 -1.609 2.816 0.073
C8 -0.745 1.229 1.151 -0.734 1.208 1.156 0.299 1.651 0.057 -0.016
C9 -0.136 0.613 -0.002 -0.109 0.636 -0.091 2.056 0.325 -4.501 0.232
C10 1.424 0.561 0.046 1.411 0.540 0.068 -1.165 -1.231 4.010 0.065
C11 2.064 1.858 0.186 2.053 1.896 0.184 -3.363 5.196 -2.139 0.119
O12 1.559 2.954 -0.205 1.575 2.934 -0.192 0.843 -2.913 0.873 0.042
O13 3.231 1.858 0.683 3.275 1.822 0.744 1.943 -4.043 1.553 0.163
H14 -1.093 -0.535 -3.210 -1.151 -0.522 -3.200 -2.658 0.175 -0.875 0.074
H15 0.337 0.304 -2.798 0.371 0.280 -2.865 -0.125 -0.487 -0.224 0.011
H16 0.467 -1.288 -3.619 0.381 -1.300 -3.678 -0.104 0.078 -0.615 0.022
H17 -1.711 -0.534 -0.703 -1.773 -0.506 -0.763 -0.054 -0.116 -0.267 0.008
H18 0.135 -1.722 1.277 0.177 -1.756 1.212 0.242 -0.156 0.213 0.001
H19 -1.218 -2.573 0.593 -1.187 -2.603 0.531 0.196 0.378 0.203 -0.009
H20 -2.789 -1.090 1.589 -2.780 -1.116 1.579 0.262 0.166 0.018 -0.001
H21 -1.695 -1.514 2.845 -1.605 -1.479 2.816 0.412 0.546 -0.194 0.031
H22 -1.851 1.022 2.919 -1.885 0.985 2.881 -0.021 -0.015 -0.743 0.015
H23 -0.607 2.313 1.260 -0.564 2.261 1.338 0.049 -0.522 0.083 0.018
H24 -0.280 1.296 -0.915 -0.302 1.334 -0.908 -0.233 -0.751 1.230 -0.007
H25 1.938 0.094 -0.725 1.874 0.059 -0.798 0.392 -1.085 -1.949 0.078
H26 1.717 -0.077 0.959 1.689 -0.056 0.936 -0.252 0.937 -1.136 0.026
H27 3.629 2.676 0.698 3.628 2.722 0.746 0.973 3.130 -0.158 0.068

Sum of the work: 1.573 eV. Energy above the relaxed shape: 1.543 eV

# FCC=C=Cc1ccccc1

atom x y z x0 y0 z0 Fx Fy Fz work
F1 3.720 -0.207 -2.457 3.590 -0.246 -2.336 -1.502 -2.395 1.497 0.235
C2 2.922 -1.373 -1.903 2.892 -1.387 -1.953 -0.569 -0.556 -4.176 0.117
C3 2.573 -1.250 -0.487 2.545 -1.299 -0.502 -0.048 0.511 0.337 -0.014
C4 1.354 -1.314 -0.005 1.311 -1.319 -0.073 1.564 0.460 -0.872 -0.005
C5 0.139 -1.329 0.392 0.065 -1.332 0.341 -2.637 3.016 -0.154 0.097
C6 -0.880 -0.149 0.523 -0.769 -0.136 0.537 9.428 1.023 -2.375 0.513
C7 -0.331 1.191 0.222 -0.309 1.146 0.219 -1.861 -5.231 0.808 0.096
C8 -1.219 2.134 0.505 -1.122 2.251 0.420 10.700 7.499 -5.889 1.208
C9 -2.375 2.063 0.935 -2.405 2.096 0.940 -12.240 -0.430 4.795 0.188
C10 -2.930 0.855 1.308 -2.870 0.826 1.258 12.399 -0.389 -3.881 0.475
C11 -1.989 -0.285 1.129 -2.055 -0.283 1.055 -8.881 -1.402 2.977 0.182
H12 2.003 -1.509 -2.661 1.996 -1.457 -2.565 1.801 0.774 1.966 0.108
H13 3.495 -2.337 -2.096 3.544 -2.238 -2.152 -0.014 1.569 0.301 0.069
H14 3.416 -1.146 0.165 3.367 -1.221 0.201 0.283 0.025 0.461 0.000
H15 -0.390 -2.180 0.546 -0.390 -2.289 0.569 -0.939 -2.946 0.605 0.168
H16 0.617 1.248 -0.231 0.686 1.267 -0.188 0.796 0.513 -0.341 0.025
H17 -0.748 3.190 0.046 -0.757 3.237 0.169 -1.688 -2.133 1.688 0.061
H18 -3.144 2.852 1.128 -3.036 2.960 1.096 1.451 0.136 -0.667 0.096
H19 -3.745 0.584 1.593 -3.864 0.696 1.661 -9.622 -1.973 3.456 0.580
H20 -2.498 -1.317 1.402 -2.418 -1.272 1.303 1.580 1.928 -0.536 0.133

Sum of the work: 4.331 eV. Energy above the relaxed shape: 4.277 eV

# C#C[C@H](N)CCC(=O)O

atom x y z x0 y0 z0 Fx Fy Fz work
C1 -0.464 -3.685 -0.211 -0.346 -3.527 -0.149 0.526 3.525 1.228 0.348
C2 -0.201 -2.579 0.161 -0.158 -2.387 0.195 1.047 4.634 0.591 0.477
C3 0.059 -0.964 0.491 0.040 -0.985 0.598 -2.782 -3.822 4.451 0.305
N4 -1.365 -0.363 0.878 -1.203 -0.257 0.844 6.751 2.063 -3.614 0.718
C5 0.847 -0.285 -0.482 0.874 -0.250 -0.453 5.192 1.187 1.274 0.109
C6 1.134 1.159 -0.123 1.051 1.222 -0.116 -7.665 -2.143 -1.950 0.244
C7 -0.167 1.896 -0.518 -0.136 2.056 -0.511 -0.397 5.876 0.994 0.467
O8 -0.981 1.837 -1.375 -0.914 1.797 -1.394 0.034 -2.133 -0.546 0.049
O9 -0.265 3.280 0.219 -0.207 3.196 0.202 -0.610 -1.433 -1.019 0.051
H10 -0.548 -4.599 -0.522 -0.513 -4.531 -0.452 -0.636 -4.573 -1.463 -0.218
H11 0.745 -0.917 1.452 0.599 -0.982 1.536 -1.824 -0.436 -1.441 0.087
H12 -1.774 -0.020 0.036 -1.744 -0.207 -0.012 -1.346 -0.600 0.198 0.031
H13 -1.638 -0.896 1.594 -1.763 -0.755 1.523 -2.580 -2.171 2.429 -0.078
H14 0.484 -0.258 -1.419 0.390 -0.342 -1.427 -1.215 -0.375 -3.352 0.086
H15 1.927 -0.668 -0.474 1.844 -0.739 -0.524 -1.698 -0.487 -0.344 0.096
H16 1.230 1.496 0.785 1.249 1.376 0.944 0.768 0.625 5.595 0.415
H17 1.808 1.640 -0.619 1.901 1.634 -0.663 4.339 2.283 -3.654 0.275
H18 -1.067 3.816 -0.150 -0.969 3.680 -0.141 2.095 -2.017 0.625 0.243

Sum of the work: 3.705 eV. Energy above the relaxed shape: 4.037 eV

# CC1=C[C@H]1[S@](C)=O

atom x y z x0 y0 z0 Fx Fy Fz work
C1 -1.964 0.551 -0.488 -1.949 0.555 -0.490 1.256 0.315 -1.125 0.011
C2 -0.980 -0.558 -0.536 -0.995 -0.566 -0.514 -0.907 0.578 0.711 0.012
C3 -0.533 -1.675 -0.989 -0.528 -1.663 -1.025 -0.056 -0.927 -1.728 0.025
C4 0.227 -1.126 0.128 0.235 -1.117 0.130 0.510 0.623 0.554 0.005
S5 1.776 -0.229 -0.184 1.799 -0.264 -0.214 0.924 -1.568 -0.349 0.043
C6 1.722 0.839 1.216 1.703 0.835 1.207 -1.108 -0.452 0.566 0.009
O7 1.551 0.568 -1.403 1.537 0.567 -1.417 -0.316 0.547 -0.280 0.004
H8 -2.733 0.430 -1.235 -2.745 0.403 -1.215 -0.308 -0.183 -0.100 0.003
H9 -2.379 0.669 0.479 -2.385 0.667 0.501 -0.464 -0.021 0.942 0.012
H10 -1.434 1.484 -0.736 -1.421 1.476 -0.735 -0.125 -0.268 0.130 0.000
H11 -0.578 -2.413 -1.792 -0.566 -2.443 -1.759 0.101 0.259 0.588 0.006
H12 0.252 -1.600 1.103 0.237 -1.597 1.108 -0.134 -0.030 0.216 0.002
H13 0.816 1.419 1.089 0.789 1.419 1.129 -0.214 0.270 0.292 0.009
H14 1.696 0.235 2.145 1.714 0.244 2.121 0.078 0.407 -0.520 0.009
H15 2.571 1.474 1.165 2.573 1.485 1.175 0.761 0.450 0.103 0.004

Sum of the work: 0.155 eV. Energy above the relaxed shape: 0.152 eV

# COC[C@H](c1ccccc1)C(F)F

atom x y z x0 y0 z0 Fx Fy Fz work
C1 0.844 -3.696 -0.812 0.844 -3.696 -0.812 -0.130 0.157 0.301 0.000
O2 1.301 -2.363 -0.765 1.301 -2.363 -0.765 3.068 -1.084 -0.269 0.000
C3 0.598 -1.484 -0.053 0.323 -1.499 -0.232 -7.752 -1.212 -4.990 1.522
C4 0.879 -0.084 -0.237 0.879 -0.084 -0.237 2.294 1.541 0.858 0.000
C5 -0.085 0.894 0.389 -0.085 0.894 0.389 -0.177 -0.321 0.133 0.000
C6 -1.383 1.058 -0.100 -1.383 1.058 -0.100 0.031 -0.024 -0.057 0.000
C7 -2.255 1.956 0.505 -2.255 1.956 0.505 0.006 0.014 -0.009 0.000
C8 -1.846 2.698 1.607 -1.846 2.698 1.607 -0.022 -0.004 -0.006 0.000
C9 -0.558 2.540 2.101 -0.558 2.540 2.101 0.024 0.016 0.007 0.000
C10 0.314 1.645 1.493 0.314 1.645 1.493 0.047 -0.032 0.019 0.000
C11 1.299 0.305 -1.642 1.299 0.305 -1.642 -0.132 -0.242 -0.154 0.000
F12 0.232 0.299 -2.491 0.232 0.299 -2.491 0.111 0.013 0.070 0.000
F13 1.798 1.569 -1.643 1.798 1.569 -1.643 -0.078 -0.113 0.073 0.000
H14 -0.057 -3.779 -1.426 -0.057 -3.779 -1.426 -0.062 0.204 0.026 0.000
H15 0.623 -4.071 0.191 0.623 -4.071 0.191 0.006 0.012 -0.033 0.000
H16 1.636 -4.294 -1.253 1.636 -4.294 -1.253 0.017 0.082 0.018 0.000
H17 0.072 -1.787 0.794 0.072 -1.787 0.794 0.241 -0.543 2.138 0.000
H18 -0.593 -1.551 -0.832 -0.593 -1.551 -0.832 1.824 0.271 1.883 0.000
H19 1.801 -0.088 0.348 1.801 -0.088 0.348 0.651 1.296 -0.004 0.000
H20 -1.710 0.500 -0.964 -1.710 0.500 -0.964 0.017 -0.050 0.016 0.000
H21 -3.254 2.076 0.110 -3.254 2.076 0.110 0.013 0.003 0.006 0.000
H22 -2.526 3.396 2.074 -2.526 3.396 2.074 -0.002 0.000 0.007 0.000
H23 -0.230 3.113 2.957 -0.230 3.113 2.957 0.004 -0.005 -0.007 0.000
H24 1.319 1.527 1.879 1.319 1.527 1.879 -0.005 0.007 -0.012 0.000
H25 2.052 -0.363 -2.051 2.052 -0.363 -2.051 0.005 0.013 -0.015 0.000

Sum of the work: 1.522 eV. Energy above the relaxed shape: 1.965 eV